## Calculated deprotonation enthalpies (isolated molecules, 298.15 K, machine-learned potential, ±1.9 kJ/mol)

### COOC(=O)CCN

| ion formed | atom | deprotonation enthalpy (kJ/mol) |
| --- | --- | --- |
| COOC(=O)[CH-]CN | C | 1525 |
| COOC(=O)CC[NH-] | N | 1621 |

### COOC(=O)CF

| ion formed | atom | deprotonation enthalpy (kJ/mol) |
| --- | --- | --- |
| COOC(=O)[CH-]F | C | 1510 |

### COOC(=O)CN

| ion formed | atom | deprotonation enthalpy (kJ/mol) |
| --- | --- | --- |
| COOC(=O)[CH-]N | C | 1526 |
| COOC(=O)C[NH-] | N | 1601 |

### COOC(=O)COC(F)(F)F

| ion formed | atom | deprotonation enthalpy (kJ/mol) |
| --- | --- | --- |
| COOC(=O)[CH-]OC(F)(F)F | C | 1471 |

### COOC(=O)CS

| ion formed | atom | deprotonation enthalpy (kJ/mol) |
| --- | --- | --- |
| COOC(=O)C[S-] | S | 1429 |
| COOC(=O)[CH-]S | C | 1480 |

### COOC(=O)CS(C)=O

| ion formed | atom | deprotonation enthalpy (kJ/mol) |
| --- | --- | --- |
| COOC(=O)[CH-]S(C)=O | C | 1442 |
| [CH2-]S(=O)CC(=O)OOC | C | 1526 |

### COOC(=O)CSC

| ion formed | atom | deprotonation enthalpy (kJ/mol) |
| --- | --- | --- |
| COOC(=O)[CH-]SC | C | 1482 |

### COOC(=O)Cc1ccc(Cl)cc1

| ion formed | atom | deprotonation enthalpy (kJ/mol) |
| --- | --- | --- |
| COOC(=O)[CH-]c1ccc(Cl)cc1 | C | 1436 |